**Proton affinities (calculated, gas phase, 298.15 K, ±2 kJ/mol)**

C#CCC(=O)CCC(=O)[Si](C)(C)C:

ion formed: atom, proton affinity (kJ/mol)
- C#CCC(=O)CCC(=[OH+])[Si](C)(C)C: O, 901.7

C#CCC(=O)CCC=O:

- C#CCC(=[OH+])CCC=O: O, 861.9

C=C(C)C(=O)CCC(=O)C(=O)O:

- C=C(C)C(=[OH+])CCC(=O)C(=O)O: O, 859.0
- C=C(C)C(=O)CCC(=O)C(=O)[OH2+]: O, 752.5

C=C(C)C(=O)CCC(=O)OC:

- C=C(C)C(=[OH+])CCC(=O)OC: O, 905.5

C=C(C)C(=O)CCC(=O)c1ccc(N)cc1:

- C=C(C)C(=O)CCC(=[OH+])c1ccc(N)cc1: O, 965.1
- C=C(C)C(=O)CCC(=O)c1ccc([NH3+])cc1: N, 875.1

C=C(C)C(=O)CCC=O:

- C=C(C)C(=[OH+])CCC=O: O, 881.3

C=CC(=O)CCC(=O)Cc1ccccc1:

- C=CC(=[OH+])CCC(=O)Cc1ccccc1: O, 912.5
- C=CC(=O)CCC(=[OH+])Cc1ccccc1: O, 912.3

C=CC(=O)CCC=O:

- C=CC(=[OH+])CCC=O: O, 876.5

C=CCC(=O)CCC(=O)C=O:

- C=CCC(=[OH+])CCC(=O)C=O: O, 856.8

C=CCC(=O)CCC(=O)COC:

- C=CCC(=[OH+])CCC(=O)COC: O, 895.2
- C=CCC(=O)CCC(=O)C[OH+]C: O, 872.5

C=CCC(=O)CCC(=O)[Si](C)(C)C:

- C=CCC(=O)CCC(=[OH+])[Si](C)(C)C: O, 916.2

C=CCC(=O)CCC(=O)c1ccco1:

- C=CCC(=O)CCC(=[OH+])c1ccco1: O, 924.5